Tautomeric equilibria (calculated, gas phase, 298.15 K, ±4 kJ/mol):

{"tautomer_a": "CNC(=O)C(O)[Si](C)(C)c1c(S(C)(=O)=O)nnc(C=NO)c1Br", "tautomer_b": "CNC(O)=C(O)[Si](C)(C)c1c(S(C)(=O)=O)nnc(CN=O)c1Br", "delta_h_a_to_b_kj_per_mol": 148, "delta_g_a_to_b_kj_per_mol": 145}
{"tautomer_a": "CNC(=O)C(O)[Si](C)(C)c1c(S(C)(=O)=O)nnc(C=NO)c1Br", "tautomer_b": "CNC(O)C(=O)[Si](C)(C)c1c(S(C)(=O)=O)nnc(C=NO)c1Br", "delta_h_a_to_b_kj_per_mol": 100, "delta_g_a_to_b_kj_per_mol": 97}
{"tautomer_a": "CNC(=O)C(O)[Si](C)(C)c1c(S(C)(=O)=O)nnc(C=NO)c1Br", "tautomer_b": "CN=C(O)C(O)[Si](C)(C)c1c(S(C)(=O)=O)nnc(C=NO)c1Br", "delta_h_a_to_b_kj_per_mol": 63, "delta_g_a_to_b_kj_per_mol": 61}
{"tautomer_a": "CNC(=O)C(O)[Si](C)(C)c1c(S(C)(=O)=O)nnc(C=NO)c1Br", "tautomer_b": "CNC(O)=C(O)[Si](C)(C)c1c(S(C)(=O)=O)nnc(C=NO)c1Br", "delta_h_a_to_b_kj_per_mol": 100, "delta_g_a_to_b_kj_per_mol": 98}